Geometry (calculated, isolated molecules, Å, at the energy minimum)

O=[N+]([O-])C/C=C\B(O)O, C3H6BNO4

15
O=[N+]([O-])C/C=C\B(O)O
O 1.33 0.47 1.80
N 2.00 0.11 0.83
O 3.18 0.35 0.68
C 1.29 -0.64 -0.25
C 0.54 0.33 -1.12
C -0.76 0.62 -0.98
B -1.74 0.04 0.10
O -1.40 -0.23 1.38
O -3.02 -0.19 -0.31
H 0.62 -1.33 0.26
H 2.06 -1.17 -0.80
H 1.13 0.79 -1.91
H -1.17 1.31 -1.71
H -0.51 0.05 1.62
H -3.56 -0.52 0.41

Rotational constants (GHz): 3.682, 0.939, 0.798

O=C(NCc1cn[nH]c1)Nc1cccc2cnc3nc[nH]c3c12, C15H13N7O

36
O=C(NCc1cn[nH]c1)Nc1cccc2cnc3nc[nH]c3c12
O -1.20 2.77 -0.37
C -0.43 2.03 -0.96
N -0.84 1.08 -1.84
C -2.24 0.66 -1.85
C -2.66 -0.00 -0.57
C -3.51 0.52 0.42
N -3.61 -0.29 1.47
N -2.82 -1.33 1.16
C -2.23 -1.21 -0.04
N 0.94 2.11 -0.77
C 1.76 0.95 -0.82
C 2.68 0.80 -1.83
C 3.50 -0.35 -1.90
C 3.37 -1.34 -0.95
C 2.44 -1.22 0.10
C 2.31 -2.25 1.08
N 1.47 -2.23 2.09
C 0.69 -1.13 2.17
N -0.25 -0.92 3.15
C -0.78 0.24 2.84
N -0.23 0.82 1.74
C 0.72 -0.05 1.27
C 1.62 -0.06 0.18
H -0.15 0.44 -2.19
H -2.86 1.54 -2.02
H -2.36 -0.01 -2.70
H -4.04 1.46 0.41
H -2.67 -2.05 1.85
H -1.56 -1.96 -0.42
H 1.17 2.81 -0.08
H 2.76 1.58 -2.57
H 4.21 -0.45 -2.70
H 3.99 -2.22 -1.00
H 2.95 -3.12 0.99
H -1.58 0.72 3.38
H -0.59 1.65 1.28

Rotational constants (GHz): 0.410, 0.285, 0.209

C#C[C@@H](C=O)/C=C\P(C)C, C8H11OP

21
C#C[C@@H](C=O)/C=C\P(C)C
C -2.16 -0.86 -3.64
C -1.68 -0.80 -2.54
C -1.08 -0.79 -1.20
C -1.12 -2.19 -0.60
O -1.27 -2.39 0.58
C 0.36 -0.34 -1.24
C 0.92 0.43 -0.30
P 0.05 1.11 1.15
C 1.19 2.51 1.50
C 0.63 -0.07 2.43
H -2.58 -0.89 -4.61
H -1.65 -0.14 -0.53
H -0.96 -3.02 -1.31
H 0.95 -0.71 -2.07
H 1.98 0.66 -0.41
H 1.09 3.27 0.72
H 0.91 2.96 2.45
H 2.23 2.19 1.56
H 1.71 -0.23 2.39
H 0.36 0.32 3.41
H 0.12 -1.03 2.28

Rotational constants (GHz): 1.910, 0.656, 0.536

CC(=O)[C@@H](O)/C=C/C(=O)c1ccccc1, C12H12O3

27
CC(=O)[C@@H](O)/C=C/C(=O)c1ccccc1
C -3.92 -1.48 -1.64
C -2.68 -2.32 -1.58
O -2.31 -3.01 -2.51
C -1.84 -2.30 -0.31
O -0.71 -3.10 -0.47
C -1.49 -0.89 0.06
C -0.25 -0.41 0.08
C -0.00 1.01 0.44
O -0.93 1.80 0.51
C 1.40 1.45 0.70
C 1.65 2.83 0.75
C 2.93 3.29 1.00
C 3.97 2.39 1.22
C 3.72 1.02 1.18
C 2.44 0.56 0.91
H -4.47 -1.53 -0.69
H -3.64 -0.44 -1.80
H -4.55 -1.82 -2.45
H -2.49 -2.70 0.49
H -0.80 -3.49 -1.35
H -2.31 -0.22 0.32
H 0.58 -1.07 -0.16
H 0.83 3.51 0.59
H 3.12 4.36 1.04
H 4.97 2.75 1.42
H 4.53 0.32 1.35
H 2.26 -0.51 0.89

Rotational constants (GHz): 1.548, 0.243, 0.219

COC(=O)[C@@H]1CCC[C@@H](C(=O)O)C1, C9H14O4

27
COC(=O)[C@@H]1CCC[C@@H](C(=O)O)C1
C -1.52 -3.36 -1.31
O -0.53 -2.73 -0.48
C -0.17 -1.50 -0.88
O -0.63 -0.97 -1.86
C 0.89 -0.92 0.03
C 0.39 -0.86 1.48
C -0.70 0.19 1.65
C -0.21 1.56 1.21
C 0.28 1.52 -0.25
C 0.81 2.88 -0.63
O 1.97 3.17 -0.78
O -0.19 3.78 -0.76
C 1.35 0.45 -0.45
H -2.45 -2.78 -1.29
H -1.68 -4.34 -0.88
H -1.17 -3.43 -2.33
H 1.73 -1.62 -0.02
H 1.24 -0.59 2.11
H 0.05 -1.84 1.80
H -1.57 -0.09 1.05
H -1.03 0.22 2.68
H -1.00 2.30 1.31
H 0.62 1.87 1.85
H -0.58 1.32 -0.89
H 0.24 4.62 -0.98
H 2.24 0.74 0.11
H 1.63 0.41 -1.50

Rotational constants (GHz): 1.543, 0.456, 0.420